**Tautomeric equilibria (computed, gas phase, 298.15 K, machine-learned potential, ±0.03 eV)**

tautomer A	tautomer B	ΔH (A to B) (eV)	ΔG (A to B) (eV)
NCCOC(=O)c1cccc(S)c1	NCCOC(=O)C1=CC=CC(=S)C1	1.067	1.064
NCOC(=O)c1cccc(C(N)=O)c1	N=C(O)c1cccc(C(=O)OCN)c1	0.557	0.556
NCc1cccc(C(=O)OCC(=O)O)c1	NCc1cccc(C(=O)OC=C(O)O)c1	1.050	1.060
NCc1cccc(C(=O)OCC(N)=O)c1	N=C(O)COC(=O)c1cccc(CN)c1	0.518	0.536
NCc1cccc(C(=O)OCC(N)=O)c1	NCc1cccc(C(=O)OC=C(N)O)c1	1.080	1.086
NCc1cccc(C(=O)OCC=O)c1	NCc1cccc(C(=O)OC=CO)c1	0.288	0.288
NCc1cccc(C(=O)OC[N+](=O)[O-])c1	NCc1cccc(C(=O)OC=[N+]([O-])O)c1	0.685	0.649